**Bond lengths and angles (calculated, gas phase, atoms numbered as in the SMILES, hydrogens last)**

O=N[C@H](COC(F)(F)F)B(O)O:

bond,length (Å)
O1=N2,1.211
N2-C3,1.483
C3-C4,1.503
C4-O5,1.440
O5-C6,1.338
C6-F7,1.337
C6-F8,1.320
C6-F9,1.339
C3-B10,1.603
B10-O11,1.354
B10-O12,1.351

angle,value (degrees)
O1-N2-C3,113.5
N2-C3-C4,109.0
N2-C3-B10,109.6
C4-C3-B10,114.2
C3-C4-O5,106.7
C4-O5-C6,114.9
O5-C6-F7,112.6
O5-C6-F8,108.4
O5-C6-F9,112.4
F7-C6-F8,108.4
F7-C6-F9,106.5
F8-C6-F9,108.4
C3-B10-O11,117.4
C3-B10-O12,121.7

O=N[C@H](COC(F)(F)F)C(=O)O:

bond,length (Å)
O1=N2,1.198
N2-C3,1.513
C3-C4,1.507
C4-O5,1.433
O5-C6,1.342
C6-F7,1.317
C6-F8,1.337
C6-F9,1.336
C3-C10,1.513
C10=O11,1.200
C10-O12,1.339

angle,value (degrees)
O1-N2-C3,113.1
N2-C3-C4,107.9
N2-C3-C10,107.1
C4-C3-C10,110.3
C3-C4-O5,105.4
C4-O5-C6,114.8
O5-C6-F7,108.3
O5-C6-F8,112.2
O5-C6-F9,112.4
F7-C6-F8,108.6
F7-C6-F9,108.6
F8-C6-F9,106.7
C3-C10-O11,124.9
C3-C10-O12,110.7

O=N[C@H](COC(F)(F)F)C(F)F:

bond,length (Å)
O1=N2,1.202
N2-C3,1.503
C3-C4,1.510
C4-O5,1.434
O5-C6,1.343
C6-F7,1.336
C6-F8,1.317
C6-F9,1.335
C3-C10,1.514
C10-F11,1.359
C10-F12,1.353

angle,value (degrees)
O1-N2-C3,114.2
N2-C3-C4,106.6
N2-C3-C10,114.0
C4-C3-C10,113.6
C3-C4-O5,106.1
C4-O5-C6,114.9
O5-C6-F7,112.2
O5-C6-F8,108.2
O5-C6-F9,112.2
F7-C6-F8,108.7
F7-C6-F9,106.8
F8-C6-F9,108.7
C3-C10-F11,108.5
C3-C10-F12,109.0

O=N[C@H](COC(F)(F)F)CC(=O)O:

bond,length (Å)
O1=N2,1.203
N2-C3,1.502
C3-C4,1.512
C4-O5,1.438
O5-C6,1.340
C6-F7,1.338
C6-F8,1.319
C6-F9,1.336
C3-C10,1.512
C10-C11,1.502
C11=O12,1.205
C11-O13,1.343

angle,value (degrees)
O1-N2-C3,114.5
N2-C3-C4,106.2
N2-C3-C10,114.0
C4-C3-C10,114.9
C3-C4-O5,106.6
C4-O5-C6,115.0
O5-C6-F7,112.3
O5-C6-F8,108.3
O5-C6-F9,112.5
F7-C6-F8,108.5
F7-C6-F9,106.7
F8-C6-F9,108.5
C3-C10-C11,111.7
C10-C11-O12,125.7

O=N[C@H](COc1ccccc1)Oc1ccccc1:

bond,length (Å)
O1=N2,1.201
N2-C3,1.510
C3-C4,1.511
C4-O5,1.409
O5-C6,1.365
C6:C7,1.395
C7:C8,1.384
C8:C9,1.394
C9:C10,1.386
C10:C11,1.395
C3-O12,1.382
O12-C13,1.373
C13:C14,1.392
C14:C15,1.386
C15:C16,1.393
C16:C17,1.387
C17:C18,1.394
C11:C6,1.391
C18:C13,1.389

angle,value (degrees)
O1-N2-C3,113.5
N2-C3-C4,105.9
N2-C3-O12,114.5
C4-C3-O12,108.9
C3-C4-O5,106.9
C4-O5-C6,116.9
O5-C6-C7,115.5
O5-C6-C11,124.2
C7-C6-C11,120.3
C6-C7-C8,119.8
C7-C8-C9,120.5
C8-C9-C10,119.3
C9-C10-C11,120.9
C10-C11-C6,119.2

O=N[C@H](COc1ccccc1)c1ccc(Cl)cc1:

bond,length (Å)
O1=N2,1.202
N2-C3,1.506
C3-C4,1.514
C4-O5,1.412
O5-C6,1.365
C6:C7,1.395
C7:C8,1.384
C8:C9,1.394
C9:C10,1.386
C10:C11,1.395
C3-C12,1.502
C12:C13,1.396
C13:C14,1.389
C14:C15,1.389
C15-Cl16,1.729
C15:C17,1.388
C17:C18,1.389
C11:C6,1.391
C18:C12,1.393

angle,value (degrees)
O1-N2-C3,113.2
N2-C3-C4,106.8
N2-C3-C12,107.5
C4-C3-C12,112.2
C3-C4-O5,106.5
C4-O5-C6,117.4
O5-C6-C7,115.5
O5-C6-C11,124.2
C7-C6-C11,120.3
C6-C7-C8,119.8
C7-C8-C9,120.5
C8-C9-C10,119.3
C9-C10-C11,120.9
C10-C11-C6,119.2